**Computed vibrations (isolated molecules, harmonic)**

N=C(CC=O)C1CC1, C6H9NO

Vibrational wavenumbers, cm⁻¹: 34, 50, 66, 205, 256, 293, 374, 482, 564, 662, 731, 804, 838, 876, 890, 936, 944, 993, 1052, 1076, 1080, 1084, 1136, 1137, 1211, 1212, 1232, 1284, 1324, 1414, 1447, 1469, 1477, 1515, 1684, 1776, 2945, 3066, 3137, 3144, 3147, 3184, 3234, 3248, 3425
Zero-point energy: 88.8 kcal/mol
Entropy at 298.15 K (vibrations below 60 cm^-1 counted as 60): 383.0 J/(mol K)
Rotational constants (GHz): 3.470, 1.370, 1.120

N=C(CC=O)c1ccc(C(F)(F)F)cc1, C10H8F3NO

Vibrational wavenumbers, cm⁻¹: 2, 46, 65, 69, 82, 141, 173, 220, 255, 264, 344, 401, 408, 428, 459, 494, 531, 584, 586, 612, 639, 678, 729, 758, 799, 855, 865, 874, 931, 981, 988, 1003, 1034, 1053, 1080, 1094, 1140, 1183, 1196, 1211, 1215, 1221, 1282, 1322, 1350, 1359, 1391, 1408, 1442, 1474, 1559, 1619, 1665, 1668, 1777, 2960, 3074, 3148, 3185, 3196, 3213, 3216, 3451
Zero-point energy: 103.6 kcal/mol
Entropy at 298.15 K (vibrations below 60 cm^-1 counted as 60): 488.3 J/(mol K)
Rotational constants (GHz): 1.362, 0.278, 0.245

N=C(CC=O)c1ccc(Cl)cc1, C9H8ClNO

Vibrational wavenumbers, cm⁻¹: 47, 68, 79, 85, 173, 214, 260, 307, 322, 414, 434, 458, 493, 544, 613, 637, 677, 732, 770, 841, 850, 871, 927, 973, 983, 994, 1032, 1054, 1081, 1123, 1135, 1196, 1206, 1222, 1282, 1303, 1336, 1389, 1408, 1433, 1473, 1534, 1610, 1643, 1663, 1776, 2957, 3072, 3147, 3183, 3194, 3214, 3216, 3451
Zero-point energy: 94.5 kcal/mol
Entropy at 298.15 K (vibrations below 60 cm^-1 counted as 60): 440.0 J/(mol K)
Rotational constants (GHz): 1.813, 0.401, 0.337